# Bond lengths and angles (computed, gas phase, atoms numbered as in the SMILES, hydrogens last)

## COC(=O)c1ccccc1O[C@H](C)c1ccc([C@@H](O)F)cc1

bond: length (Å)
- C1-O2: 1.431
- O2-C3: 1.340
- C3=O4: 1.207
- C3-C5: 1.489
- C5:C6: 1.393
- C6:C7: 1.387
- C7:C8: 1.388
- C8:C9: 1.390
- C9:C10: 1.395
- C10-O11: 1.357
- O11-C12: 1.423
- C12-C13: 1.516
- C12-C14: 1.510
- C14:C15: 1.392
- C15:C16: 1.390
- C16:C17: 1.392
- C17-C18: 1.508
- C18-O19: 1.379
- C18-F20: 1.384
- C17:C21: 1.394
- C21:C22: 1.389
- C10:C5: 1.403
- C22:C14: 1.392

angle: value (degrees)
- C1-O2-C3: 114.1
- O2-C3-O4: 123.2
- O2-C3-C5: 113.2
- O4-C3-C5: 123.5
- C3-C5-C6: 116.4
- C3-C5-C10: 124.1
- C6-C5-C10: 119.5
- C5-C6-C7: 121.1
- C6-C7-C8: 119.0
- C7-C8-C9: 120.9
- C8-C9-C10: 120.1
- C9-C10-O11: 123.7
- C9-C10-C5: 119.4
- O11-C10-C5: 116.8

## O=C(O)[C@H]1C(=O)N[C@@H]1c1ccc(C(F)(F)F)cc1

bond: length (Å)
- O1=C2: 1.203
- C2-O3: 1.341
- C2-C4: 1.498
- C4-C5: 1.557
- C5=O6: 1.196
- C5-N7: 1.365
- N7-C8: 1.467
- C8-C9: 1.500
- C9:C10: 1.393
- C10:C11: 1.389
- C11:C12: 1.390
- C12-C13: 1.500
- C13-F14: 1.341
- C13-F15: 1.337
- C13-F16: 1.337
- C12:C17: 1.391
- C17:C18: 1.388
- C8-C4: 1.552
- C18:C9: 1.394

angle: value (degrees)
- O1-C2-O3: 123.7
- O1-C2-C4: 125.1
- O3-C2-C4: 111.2
- C2-C4-C5: 113.3
- C2-C4-C8: 116.1
- C5-C4-C8: 85.4
- C4-C5-O6: 135.3
- C4-C5-N7: 90.8
- O6-C5-N7: 133.9
- C5-N7-C8: 96.1
- N7-C8-C9: 116.1
- N7-C8-C4: 87.4
- C9-C8-C4: 116.5
- C8-C9-C10: 119.4

## C1CCO[C@H]2[C@H](CC1)CCC[C@H]1CSC[C@@H]12

bond: length (Å)
- C1-C2: 1.526
- C2-C3: 1.513
- C3-O4: 1.419
- O4-C5: 1.420
- C5-C6: 1.533
- C6-C7: 1.535
- C7-C8: 1.543
- C6-C9: 1.537
- C9-C10: 1.527
- C10-C11: 1.528
- C11-C12: 1.527
- C12-C13: 1.527
- C13-S14: 1.817
- S14-C15: 1.821
- C15-C16: 1.528
- C8-C1: 1.532
- C16-C12: 1.533
- C16-C5: 1.526

angle: value (degrees)
- C2-C1-C8: 115.9
- C1-C2-C3: 114.4
- C2-C3-O4: 109.0
- C3-O4-C5: 117.3
- O4-C5-C6: 111.1
- O4-C5-C16: 105.3
- C6-C5-C16: 115.5
- C5-C6-C7: 111.9
- C5-C6-C9: 109.1
- C7-C6-C9: 110.1
- C6-C7-C8: 117.5
- C7-C8-C1: 115.3
- C6-C9-C10: 115.5
- C9-C10-C11: 115.0